## Conformers of CC(C)[C@H]1CC[C@]1(Cl)C(=O)Nc1c[nH]nc1O (calculated, gas phase, atoms numbered as in the SMILES, hydrogens last, ±0.004 eV)

{"conformer": "1", "shape": "C1-C2-C4-C5 -172°; C6-C7-C9-O10 -48°; C7-C9-N11-C12 177°; C9-N11-C12-C13 2°; N15-C16-O17-H33 -1°", "delta_e_ev": 0.000}
{"conformer": "2", "shape": "C1-C2-C4-C5 -172°; C6-C7-C9-O10 -54°; C7-C9-N11-C12 178°; C9-N11-C12-C13 -152°; N15-C16-O17-H33 155°; hydrogen bond O17-H···O10 1.75 Å", "delta_e_ev": 0.016}
{"conformer": "3", "shape": "C1-C2-C4-C5 -165°; C6-C7-C9-O10 -51°; C7-C9-N11-C12 179°; C9-N11-C12-C13 2°; N15-C16-O17-H33 0°", "delta_e_ev": 0.158}
{"conformer": "4", "shape": "C1-C2-C4-C5 100°; C6-C7-C9-O10 -52°; C7-C9-N11-C12 -180°; C9-N11-C12-C13 -1°; N15-C16-O17-H33 0°", "delta_e_ev": 0.166}